# Geometry and vibrations of C[Si](C)(C)c1[nH]nc2c1[C@@H](C(N)=O)C[C@H](N(N)CN)C[C@@H]2C=O, C14H26N6O2Si, computed (isolated molecules, Å, at the energy minimum)

49
C14H26N6O2Si
N 0.5301 2.4768 1.3449
O -4.4961 -0.1591 2.1032
Si 0.4829 1.9213 -3.0460
C -2.2380 -0.1934 1.2882
H -4.0429 -1.1433 0.4088
C -3.7173 -0.5125 1.2535
C -0.0065 -1.2902 1.9331
H 0.0861 3.0378 -5.2100
C 1.5066 0.4996 -3.6819
H -1.9468 -1.9414 2.4958
H -1.1955 1.8825 -4.8792
C -0.7148 1.2926 -1.7487
H 1.5614 -3.5988 1.4091
C 0.8689 -1.0587 0.6927
H 0.8702 -0.2831 -4.0961
N -2.0651 1.3648 -1.8909
H 0.8224 3.1524 2.0269
H -2.5730 1.7379 -2.6724
N -2.7542 0.8539 -0.8628
N 0.4750 -2.3947 2.7785
C 1.2526 1.3430 1.2101
C -0.5547 2.6389 -4.4225
H -2.0859 0.5107 2.1104
H 2.1828 0.8371 -4.4691
H 0.0472 -4.8481 3.5448
H 1.4437 -1.5926 4.3080
C -0.5228 0.6799 -0.5136
H 0.9763 4.0807 -1.9450
H 2.2469 -1.4151 2.9042
H 0.0659 -0.4095 2.5781
H 0.5999 -1.7661 -0.0942
H 1.6506 -4.6211 3.5106
N 0.8440 -4.7908 2.9229
H -0.2738 2.6492 0.7709
N 1.6935 -2.0708 3.4531
O 2.2299 1.0985 1.8972
C -1.4878 -1.4961 1.6114
H 1.5672 0.4421 -0.6434
H -1.6131 -2.1973 0.7822
H 1.9116 -1.2405 0.9526
C -1.8221 0.4300 -0.0101
H 2.1145 0.0528 -2.8944
H 2.1292 2.8499 -1.4352
H -1.1845 3.4580 -4.0704
H -0.1957 -3.8114 1.4248
H 2.2904 3.6020 -3.0212
C 0.6789 -3.6530 2.0557
C 0.7925 0.3622 0.1251
C 1.5696 3.2327 -2.2897

Frequencies (harmonic, cm-1): 20, 34, 44, 52, 59, 67, 76, 85, 96, 113, 127, 140, 148, 158, 170, 181, 186, 200, 203, 210, 233, 245, 269, 271, 281, 296, 302, 318, 350, 356, 365, 381, 415, 434, 443, 477, 504, 536, 552, 558, 572, 620, 641, 676, 680, 694, 704, 710, 714, 726, 769, 772, 778, 790, 819, 864, 864, 866, 869, 896, 915, 926, 947, 974, 989, 1021, 1049, 1063, 1083, 1096, 1105, 1122, 1141, 1163, 1168, 1191, 1201, 1216, 1247, 1257, 1261, 1266, 1285, 1292, 1295, 1301, 1314, 1335, 1347, 1352, 1369, 1376, 1394, 1407, 1409, 1412, 1419, 1421, 1457, 1457, 1461, 1468, 1473, 1474, 1479, 1484, 1494, 1504, 1515, 1565, 1612, 1675, 1682, 1747, 1781, 2949, 3003, 3024, 3024, 3028, 3029, 3032, 3037, 3045, 3051, 3086, 3093, 3101, 3106, 3110, 3111, 3112, 3114, 3117, 3427, 3499, 3557, 3580, 3596, 3667, 3736
Zero-point energy: 258.3 kcal/mol
Entropy at 298.15 K (vibrations below 60 cm^-1 counted as 60): 726.8 J/(mol K)
Rotational constants (GHz): 0.325, 0.161, 0.134